**Conformers, calculated (isolated molecules, atoms numbered as in the SMILES, hydrogens last, machine-learned potential, ±0.4 kJ/mol)**

CN[C@H]1N[C@H](C#Cc2cc[nH]n2)CS1

{"conformer": "1", "shape": "C1-N2-C3-N4 79°", "energy_above_the_lowest_kj_per_mol": 0.0}
{"conformer": "2", "shape": "C1-N2-C3-N4 60°", "energy_above_the_lowest_kj_per_mol": 1.6}
{"conformer": "3", "shape": "C1-N2-C3-N4 175°", "energy_above_the_lowest_kj_per_mol": 2.6}
{"conformer": "4", "shape": "C1-N2-C3-N4 -65°", "energy_above_the_lowest_kj_per_mol": 4.2}
{"conformer": "5", "shape": "C1-N2-C3-N4 -179°", "energy_above_the_lowest_kj_per_mol": 6.6}

CN[C@H]1N[C@@H](C#Cc2cc[nH]n2)CS1

{"conformer": "1", "shape": "C1-N2-C3-N4 62°", "energy_above_the_lowest_kj_per_mol": 0.0}
{"conformer": "2", "shape": "C1-N2-C3-N4 62°", "energy_above_the_lowest_kj_per_mol": 0.2}
{"conformer": "3", "shape": "C1-N2-C3-N4 -75°", "energy_above_the_lowest_kj_per_mol": 1.7}
{"conformer": "4", "shape": "C1-N2-C3-N4 -180°", "energy_above_the_lowest_kj_per_mol": 2.0}
{"conformer": "5", "shape": "C1-N2-C3-N4 -70°", "energy_above_the_lowest_kj_per_mol": 2.3}